**Computed isomers (isolated molecules, 298.15 K)**

C9H10ClN3O3 (±0.7 kcal/mol)

isomer	enthalpy above the lowest of these (kcal/mol)
N[C@H](C(=O)NCc1ccc(Cl)cc1)[N+](=O)[O-]	0.0
N[C@H](C(=O)NC[N+](=O)[O-])c1ccc(Cl)cc1	0.1

C6H8O5 (±0.2 kcal/mol)

isomer	enthalpy above the lowest of these (kcal/mol)
O=C(O)[C@H]1CCO[C@@H]1C(=O)O	0.0
O=C(O)[C@@H]1CCO[C@@H]1C(=O)O	1.6

C7H10F2 (±0.4 kcal/mol)

isomer	enthalpy above the lowest of these (kcal/mol)
C=C[C@H]1CC[C@@H]1C(F)F	0.0
FC(F)/C=C/C1CCC1	2.1
C=CC[C@H]1C[C@@H]1C(F)F	3.2

C5H11ClN2S (±0.4 kcal/mol)

isomer	enthalpy above the lowest of these (kcal/mol)
NC[C@H](Cl)[C@H]1CNSC1	0.0
CSN1CCN(Cl)CC1	28.7